Molecules in contact (calculated, isolated molecules, best geometry found, against the relaxed molecules far apart, ±0.4 kJ/mol):

pair                              interaction energy (kJ/mol)  closest contact
C=CCCC#N with CC                  -8.8                         H···H 2.65 Å
C#CCC1C=C1 with CCl               -12.1                        C···H 2.73 Å
C#C with BrBr                     -12.9                        C···Br 3.13 Å
C[C@@H](Br)CCO with O             -19.6                        O···H 1.91 Å
BrCC1CCC1 with CC#N               -20.6                        H···N 2.51 Å
C/C(O)=C/CO with CN(C)C           -21.6                        H···N 1.87 Å
CC1=CCCC1 with O=c1cccc[nH]1      -28.2                        C···H 2.34 Å
NC[C@@H](Br)CO with COC           -29.2                        H···O 2.08 Å
CC(=O)[C@@H](O)S with c1cnc[nH]1  -31.5                        O···H 2.39 Å
C[N+](C)(C)C with CS              -32.9                        H···S 2.80 Å
NC[N+](=O)[O-] with O             -36.1                        H···O 2.09 Å
NC(=S)CBr with CN                 -45.3                        H···N 1.87 Å